Calculated enthalpies of isomers (gas phase, 298.15 K, ±0.2 kcal/mol)

**C15H28**

isomer: relative enthalpy (kcal/mol)
CC(C)(C)[C@@H]1CCC[C@H]2CCCC[C@@H]2C1: 0.0
CC(C)(C)[C@@H]1CCC[C@@H]2CCCC[C@H]2C1: 1.0
CC(C)(C)[C@@H]1CCC[C@@H]2CCCC[C@@H]2C1: 2.2
CC(C)(C)[C@@H]1CCC[C@H]2CCCC[C@H]2C1: 3.8

**C5H7BrF3NO**

CO/C(CBr)=N/CC(F)(F)F: 0.0
CO/C(CBr)=N\CC(F)(F)F: 3.1

**C7H12O2**

COC/C=C/C=C/CO: 0.0
COC/C=C/C=C\CO: 1.5
COC/C=C\C=C\CO: 1.7
COC/C=C\C=C/CO: 3.3

**C12H11NO**

C/C(=C\c1ccncc1)c1ccco1: 0.0
C/C(=C/c1ccncc1)c1ccco1: 0.6

**C11H11ClO**

CC(=O)C/C=C/c1ccc(Cl)cc1: 0.0
CC(=O)C/C=C\c1ccc(Cl)cc1: 1.5

**C10H9F4N**

FCC/N=C/c1ccc(C(F)(F)F)cc1: 0.0
FCC/N=C\c1ccc(C(F)(F)F)cc1: 5.5